# Tautomers (calculated, gas phase, 298.15 K, machine-learned potential, ±3 kJ/mol)

tautomer A: tautomer B; ΔH (A to B) (kJ/mol); ΔG (A to B) (kJ/mol); B at equilibrium (%)
C=C(O)OC=CC=CC(=O)O: CC(=O)OC=CC=CC(=O)O; -108; -111; >99
CC(O)=Nc1cccc(C(=O)NCS(C)(=O)=O)c1: CC(=O)Nc1cccc(C(=O)NCS(C)(=O)=O)c1; -43; -45; >99
CC(=O)Nc1cccc(C(O)=NCS(C)(=O)=O)c1: CC(=O)Nc1cccc(C(=O)NCS(C)(=O)=O)c1; -45; -48; >99
C=C(O)Nc1cccc(C(O)=NCS(C)(=O)=O)c1: CC(=O)Nc1cccc(C(=O)NCS(C)(=O)=O)c1; -147; -151; >99
C=C(O)Nc1cccc(C(=O)NCS(C)(=O)=O)c1: CC(=O)Nc1cccc(C(=O)NCS(C)(=O)=O)c1; -102; -104; >99
COC(=O)CNC(=O)C(CC(C)C)=[N+]([O-])O: COC(=O)CNC(=O)C(CC(C)C)[N+](=O)[O-]; -28; -33; >99
COC(=O)CN=C(O)C(CC(C)C)[N+](=O)[O-]: COC(=O)CNC(=O)C(CC(C)C)[N+](=O)[O-]; -65; -69; >99
COC(O)=CN=C(O)C(CC(C)C)=[N+]([O-])O: COC(=O)CNC(=O)C(CC(C)C)[N+](=O)[O-]; -166; -171; >99
COC(O)=CNC(=O)C(CC(C)C)[N+](=O)[O-]: COC(=O)CNC(=O)C(CC(C)C)[N+](=O)[O-]; -93; -98; >99